Computed geometry and vibrations of C#C[C@H]1[C@H]2C[C@@H](N(C)C)CS[C@@H]2N[C@@H]1SC, C12H20N2S2 (gas phase, Å, at the energy minimum):

36
C#C[C@H]1[C@H]2C[C@@H](N(C)C)CS[C@@H]2N[C@@H]1SC
H -3.050 2.254 2.342
H 1.884 0.807 0.205
C -0.539 1.909 0.948
H 0.422 -0.911 -5.288
C 0.359 -0.413 -0.690
H 3.300 -2.918 1.723
H 0.224 1.870 1.727
C -1.456 0.326 3.319
H -0.354 -0.283 -1.508
S 0.258 2.334 -0.623
C 2.110 -2.061 -0.006
H -1.206 2.740 1.173
H -3.843 1.188 1.164
C 2.315 -0.731 -2.097
C 1.359 -1.500 -1.128
C -0.393 -0.603 0.613
H 0.343 0.202 -3.906
H -1.100 1.322 3.620
N 1.971 0.682 -1.928
N -2.161 0.326 2.049
C 0.534 -0.825 -4.211
C -3.309 1.210 2.113
H 0.859 -2.313 -1.654
H -0.604 -0.349 3.283
H -0.168 -1.503 -3.728
H 2.779 1.283 -1.998
H -3.984 0.861 2.894
H -0.998 -1.510 0.585
H 0.328 -0.718 1.424
C 2.746 -2.510 0.915
H 3.348 -0.948 -1.820
S 2.239 -1.255 -3.829
C -1.319 0.585 0.880
C 1.242 0.820 -0.687
H -2.132 -0.031 4.095
H -2.005 0.664 0.031

Frequencies (harmonic, cm-1): 28, 54, 64, 86, 97, 125, 140, 171, 193, 206, 220, 239, 251, 254, 263, 314, 325, 335, 357, 369, 398, 430, 483, 491, 512, 556, 611, 647, 648, 673, 736, 776, 794, 826, 840, 847, 876, 885, 915, 951, 974, 981, 997, 1051, 1054, 1070, 1077, 1101, 1118, 1124, 1126, 1152, 1182, 1188, 1197, 1223, 1251, 1256, 1274, 1279, 1300, 1305, 1320, 1339, 1346, 1360, 1372, 1378, 1400, 1411, 1434, 1446, 1466, 1473, 1476, 1490, 1496, 1498, 1506, 1513, 1526, 2167, 2949, 2956, 2956, 3030, 3040, 3042, 3047, 3050, 3052, 3070, 3079, 3082, 3096, 3110, 3120, 3129, 3132, 3149, 3461, 3567
Zero-point energy: 806 kJ/mol
Entropy at 298.15 K (vibrations below 60 cm^-1 counted as 60): 556.4 J/(mol K)
Rotational constants (GHz): 0.730, 0.257, 0.226